Reaction thermochemistry (computed, gas phase, 298.15 K, ±0.8 kcal/mol):

reaction	type	ΔH (kcal/mol)	ΔG (kcal/mol)
C=CC1NCN(C#N)CC1C(C)(C)CN + [H][H] (hydrogen) = CCC1NCN(C#N)CC1C(C)(C)CN	hydrogenation of the C=C bond	-30.4	-21.4
C=CC1NCN(C#N)CC1C(C)(C)CN + Cl (hydrogen chloride) = CC(Cl)C1NCN(C#N)CC1C(C)(C)CN	addition of hydrogen chloride to the C=C bond	-16.1	-5.0
C=CC1NCN(C#N)CC1C(C)(C)CN + C=CC=C (1,3-butadiene) = CC(C)(CN)C1CN(C#N)CNC1C1CC=CCC1	Diels-Alder reaction with 1,3-butadiene	-38.9	-22.8
C=CC1NCN(C#N)CC1C(C)(C)CN + C (methane) = C=CC1NCN(C#N)CC1C(C)CN + CC (ethane)	exchange of groups with methane	2.3	0.8
C=CC1NCN(C#N)CC1C(C)(C)CN + ClCl (chlorine) = C=CC1NCN(C#N)CC1C(C)(CN)CCl + Cl (hydrogen chloride)	chlorination of a saturated carbon	-26.4	-25.5
C=CC1NCN(C#N)CC1C(C)(C)CN + Cl (hydrogen chloride) = CC(C)(CN)C1CN(C#N)CNC1CCCl	addition of hydrogen chloride to the C=C bond	-15.6	-4.3
C=CC1NCN(C#N)CC1C(C)(C)CN + ClCl (chlorine) = C=CC1NC(Cl)N(C#N)CC1C(C)(C)CN + Cl (hydrogen chloride)	chlorination of a saturated carbon	-30.8	-29.7
C=CC1NCN(C#N)CC1C(C)(C)CN + O (water) = C=CC1NCN(C(N)=O)CC1C(C)(C)CN	addition of water to the C≡N bond	-29.3	-17.6